Computed enthalpies of isomers (isolated molecules, 298.15 K)

**C12H19NO2Si (±0.03 eV)**

isomer: ΔH relative to the lowest isomer listed (eV)
COc1ccc([C@H](C[Si](C)(C)C)N=O)cc1: 2.757
COc1ccc(C/C(=N\O)[Si](C)(C)C)cc1: 2.125
C[Si](C)(C)CN(C=O)COc1ccccc1: 0.520
C[Si](C)(C)CC(=O)C[C@H](O)c1ccncc1: 0.178
C[Si](C)(C)[C@H](O)C(=O)Cc1ccc(N)cc1: 0.171
CCc1nc([Si](C)(C)C)ccc1C(=O)OC: 0.000

**C9H12ClNO2 (±0.01 eV)**

O[C@@H](CCl)[C@H](O)Cc1ccncc1: 0.017
O[C@H](CCl)[C@H](O)Cc1ccncc1: 0.000

**C14H20N2O3S (±0.013 eV)**

CC(=O)[C@H]1CCC[C@H](O)N[C@]1(C)Oc1cncc(S)c1: 0.064
CC(=O)[C@H]1CCC[C@H](O)N[C@@]1(C)Oc1cncc(S)c1: 0.061
CC(=O)[C@H]1CCC[C@@H](O)N[C@@]1(C)Oc1cncc(S)c1: 0.003
CC(=O)[C@H]1CCC[C@@H](O)N[C@]1(C)Oc1cncc(S)c1: 0.000

**C6H12N2O2 (±0.02 eV)**

NCCC(=O)/C=C(\O)CN: 0.097
C=C(C)[C@H](N)C(=O)NCO: 0.000

**C14H16OSi (±0.03 eV)**

COc1ccc([C@H]([SiH3])c2ccccc2)cc1: 1.677
COc1ccc(Cc2cccc([SiH3])c2)cc1: 1.641
Cc1ccc([SiH2]COc2ccccc2)cc1: 1.445
COc1ccc([SiH2]Cc2ccccc2)cc1: 1.259
Cc1ccc(CO[SiH2]c2ccccc2)cc1: 0.000

**C10H19ClF3N3O5S (±0.014 eV)**

NNCO[C@H](CNCO)O[C@@H]1CSC[C@]1(OCCl)OC(F)(F)F: 0.158
NNCO[C@H](CNCO)O[C@H]1CSC[C@]1(OCCl)OC(F)(F)F: 0.132
NNCO[C@H](CNCO)O[C@H]1CSC[C@@]1(OCCl)OC(F)(F)F: 0.042
NNCO[C@H](CNCO)O[C@@H]1CSC[C@@]1(OCCl)OC(F)(F)F: 0.000

**C5H12N2O (±0.016 eV)**

ON[C@H]1CCCCN1: 2.185
N[C@H]1CCN1CCO: 1.752
NC[C@H]1CO[C@@H](N)C1: 0.969
CC(=O)NCN(C)C: 0.667
CCNC(=O)NCC: 0.000

**C15H20O2 (±0.012 eV)**

C=CO[C@H](/C=C\C(C)C)c1ccc(OC)cc1: 0.078
C=CO[C@H](/C=C/C(C)C)c1ccc(OC)cc1: 0.000